## Reaction enthalpies from bond strengths (computed, isolated molecules, 298.15 K, bond dissociation enthalpies in kJ/mol, ±2 kJ/mol)

CSC1CC(=O)N(CN)C1 + OO → NCO + CSC1CC(=O)N(O)C1; broken C-N in CSC1CC(=O)N(CN)C1 377.0, O-O in OO 209.5; formed C-O in NCO 386.6, N-O in CSC1CC(=O)N(O)C1 288.0; ΔH 586.5 - 674.6 = -88.1 kJ/mol

CN=C(CCCl)OC + [H][H] → C + COC(=N)CCCl; broken C-N in CN=C(CCCl)OC 331.7, H-H in [H][H] 435.4; formed C-H in C 438.0, N-H in COC(=N)CCCl 413.2; ΔH 767.1 - 851.2 = -84.1 kJ/mol